# Electron affinities of radicals (calculated, gas phase, 298.15 K, ±0.6 kcal/mol)

radical: anion; electron affinity (kcal/mol)
COC1(OC(C)(C)C)CCCCC[N]1: COC1(OC(C)(C)C)CCCCC[N-]1; 35.5